**Reaction thermochemistry, computed (gas phase, 298.15 K, machine-learned potential, ±2 kJ/mol)**

reaction                                                   reaction enthalpy (kJ/mol)  ΔG (kJ/mol)  log10 K
C=CC(O)O + Br ⇌ CC(Br)C(O)O                                -87                         -41          7.3
C=CC(O)O + ClCl ⇌ C=CC(O)(O)Cl + Cl                        -134                        -132         23.0
C=CC(O)OC(C)=O ⇌ C=CC(=O)OC(C)=O + [H][H]                  57                          20           -3.5
C=CC(O)OC(C)=O + C=CC=C ⇌ CC(=O)OC(O)C1CC=CCC1             -176                        -115         20.1
C=CC(O)P(C)C + C ⇌ C=C + CC(O)P(C)C                        23                          18           -3.2
C=CC(O)P(C)C ⇌ C=CC(=O)P(C)C + [H][H]                      67                          30           -5.3
C=CC(O)SC + Cl ⇌ CSC(O)C(C)Cl                              -73                         -28          4.9
C=CC(O)SC ⇌ C=CC(=O)SC + [H][H]                            27                          -10          1.7
C=CC(O)[N+](=O)[O-] + ClCl ⇌ C=CC(O)(Cl)[N+](=O)[O-] + Cl  -118                        -114         20.0
C=CC(O)[N+](=O)[O-] ⇌ C=CC(=O)[N+](=O)[O-] + [H][H]        85                          47           -8.3
C=CC(O)[SiH3] + Br ⇌ OC([SiH3])CCBr                        -69                         -25          4.4
C=CC(O)[SiH3] + [H][H] ⇌ CCC(O)[SiH3]                      -122                        -87          15.2
C=CC(O)c1ccco1 + ClCl ⇌ C=CC(O)(Cl)c1ccco1 + Cl            -134                        -130         22.9
C=CC(O)c1ccco1 + O ⇌ CC(O)C(O)c1ccco1                      -64                         -16          2.9
C=CCC(O)C=CF + C ⇌ C=C + CCC(O)C=CF                        22                          17           -3.1
C=CCC(O)C=CF + BrBr ⇌ C=CCC(O)C(Br)C(F)Br                  -111                        -62          10.8